# Computed conformers (gas phase, atoms numbered as in the SMILES, hydrogens last, ±0.004 eV)

## CC(=O)OCOC(=O)/C=C\F

conformer: shape | relative energy (eV)
- 1: C1-C2-O4-C5 178°; C2-O4-C5-O6 -81°; O4-C5-O6-C7 -82°; C5-O6-C7-O8 -2°; O6-C7-C9-C10 -179° | 0.000
- 2: C1-C2-O4-C5 -178°; C2-O4-C5-O6 82°; O4-C5-O6-C7 83°; C5-O6-C7-O8 2°; O6-C7-C9-C10 -177° | 0.000
- 3: C1-C2-O4-C5 176°; C2-O4-C5-O6 -84°; O4-C5-O6-C7 -82°; C5-O6-C7-O8 -3°; O6-C7-C9-C10 -3° | 0.014

## O=C1O[C@H](Cl)C[C@@H]1Br

conformer: shape; relative energy (eV)
- 1: differs in other angles; 0.000
- 2: differs in other angles; 0.055

## CC(=O)[C@H]1CNc2ncc(/C=N/O)cc2[C@H](C)C1

conformer: shape | relative energy (eV)
- 1: C1-C2-C4-C5 -174°; C9-C10-C11-N12 -179°; C11-N12-O13-H28 -180° | 0.000
- 2: C1-C2-C4-C5 153°; C9-C10-C11-N12 1°; C11-N12-O13-H28 180° | 0.001
- 3: C1-C2-C4-C5 -79°; C9-C10-C11-N12 179°; C11-N12-O13-H28 180° | 0.024
- 4: C1-C2-C4-C5 -40°; C9-C10-C11-N12 -178°; C11-N12-O13-H28 -179° | 0.049

## CC(=O)[C@H]1CNc2ncc(/C=N/O)cc2[C@@H](C)C1

- 1: C1-C2-C4-C5 151°; C9-C10-C11-N12 179°; C11-N12-O13-H28 179° | 0.000
- 2: C1-C2-C4-C5 71°; C9-C10-C11-N12 179°; C11-N12-O13-H28 180° | 0.027
- 3: C1-C2-C4-C5 151°; C9-C10-C11-N12 5°; C11-N12-O13-H28 -179° | 0.043
- 4: C1-C2-C4-C5 -46°; C9-C10-C11-N12 179°; C11-N12-O13-H28 180° | 0.050

## O=P(O)(O)O[C@H](Br)CO

- 1: O1-P2-O3-H10 -63°; O1-P2-O4-H11 26°; O1-P2-O5-C6 22°; P2-O5-C6-Br7 -160°; O5-C6-C8-O9 -56°; hydrogen bond O3-H···O9 2.05 Å | 0.000
- 2: O1-P2-O3-H10 -62°; O1-P2-O4-H11 -164°; O1-P2-O5-C6 21°; P2-O5-C6-Br7 -160°; O5-C6-C8-O9 -55°; hydrogen bond O3-H···O9 2.05 Å | 0.026
- 3: O1-P2-O3-H10 178°; O1-P2-O4-H11 20°; O1-P2-O5-C6 57°; P2-O5-C6-Br7 93°; O5-C6-C8-O9 -60°; hydrogen bond O9-H···O1 1.94 Å | 0.076
- 4: O1-P2-O3-H10 -16°; O1-P2-O4-H11 52°; O1-P2-O5-C6 -52°; P2-O5-C6-Br7 70°; O5-C6-C8-O9 62°; hydrogen bond O4-H···O9 1.91 Å | 0.078
- 5: O1-P2-O3-H10 -7°; O1-P2-O4-H11 -172°; O1-P2-O5-C6 -64°; P2-O5-C6-Br7 -152°; O5-C6-C8-O9 -78°; hydrogen bond O9-H···O1 1.92 Å | 0.136

## CN(C=O)[C@H](B(O)O)C1CCCCC1

- 1: C1-N2-C3-O4 178°; C1-N2-C5-B6 -121°; N2-C5-B6-O7 127°; C5-B6-O7-H20 178°; C5-B6-O8-H21 5°; C5 on C9 axial; hydrogen bond O8-H···O4 1.76 Å | 0.000
- 2: C1-N2-C3-O4 175°; C1-N2-C5-B6 -130°; N2-C5-B6-O7 148°; C5-B6-O7-H20 175°; C5-B6-O8-H21 -3°; C5 on C9 equatorial; hydrogen bond O8-H···O4 1.70 Å | 0.029